Calculated positions (Å) and forces (eV/Å, ±0.009), a distorted molecule. Atoms in the order of the SMILES, hydrogens last

Br[C@H](C[C@@H]1CO1)[C@H]1CO1:

Energy above the relaxed shape: 5.082 eV

Positions:
Br1 1.728 1.797 0.295
C2 1.168 0.012 -0.123
C3 -0.590 0.180 -0.040
C4 -0.989 0.947 -1.061
C5 -2.086 0.717 -1.830
O6 -0.880 0.507 -2.464
C7 1.662 -0.749 0.965
C8 1.056 -1.097 2.123
O9 0.911 -2.017 1.182
H10 1.438 -0.250 -0.965
H11 -0.779 0.814 0.971
H12 -0.852 -0.719 -0.074
H13 -0.727 2.179 -1.140
H14 -2.682 -0.176 -1.502
H15 -2.662 1.268 -2.417
H16 2.748 -1.089 0.698
H17 0.118 -0.639 2.430
H18 1.731 -1.672 2.967

Forces:
Br1 0.866 0.938 -0.289
C2 -7.224 4.940 8.018
C3 7.386 5.027 6.004
C4 1.521 9.718 -4.366
C5 -3.668 -4.876 -0.082
O6 1.778 -1.568 0.587
C7 5.077 -3.057 -4.058
C8 -0.032 -1.512 8.298
O9 -0.750 -1.805 -3.469
H10 2.591 -2.408 -8.261
H11 0.295 -1.988 -2.123
H12 -2.835 -7.423 0.183
H13 -0.209 -3.519 1.037
H14 0.619 0.225 -0.565
H15 -2.519 3.471 -1.439
H16 -1.652 1.007 1.329
H17 0.342 0.294 0.456
H18 -1.586 2.535 -1.260